## Reaction thermochemistry, computed (isolated molecules, 298.15 K, from a machine-learned potential, ±0.04 eV)

| reaction | type | reaction enthalpy (eV) | Gibbs energy of reaction (eV) |
| --- | --- | --- | --- |
| C#CCC(C=O)c1ccc(OC)cc1 + NO ⇌ C#CCC(C=NO)c1ccc(OC)cc1 + O | oxime formation | -0.543 | -0.474 |
| C#CCC(C=O)c1ccc(OC)cc1 + [H][H] ⇌ C=CCC(C=O)c1ccc(OC)cc1 | hydrogenation of the C#C bond to C=C | -1.744 | -1.364 |
| C#CCC(C=O)c1ccc(OC)cc1 + ClCl ⇌ C#CC(Cl)C(C=O)c1ccc(OC)cc1 + Cl | chlorination of a saturated carbon | -1.108 | -1.071 |
| C#CCC(C=O)c1ccc(OC)cc1 + O[N+](=O)[O-] ⇌ C#CCC(C=O)c1ccc(OC)c([N+](=O)[O-])c1 + O | nitration of the aromatic ring with nitric acid | -1.061 | -0.998 |